Reaction enthalpies from bond strengths (calculated, isolated molecules, 298.15 K, bond dissociation enthalpies in kcal/mol, ±0.6 kcal/mol):

CC(=O)Nc1cccc(NCS(C)(=O)=O)c1 + C → CC + CS(=O)(=O)CNc1cccc(NC=O)c1; broken C-C in CC(=O)Nc1cccc(NCS(C)(=O)=O)c1 88.1, C-H in C 104.7; formed C-C in CC 90.0, C-H in CS(=O)(=O)CNc1cccc(NC=O)c1 94.4; ΔH 192.8 - 184.4 = 8.4 kcal/mol